Calculated forces (eV/Å, ±0.009) and positions (Å), distorted molecules. Atoms in the order of the SMILES, hydrogens last

# OB(O)/N=C\C=C\F

Energy above the relaxed shape: 1.594 eV

{"atoms": ["O", "B", "O", "N", "C", "C", "C", "F", "H", "H", "H", "H", "H"],
 "forces": [[0.039, -0.038, -0.117], [0.115, 0.122, 0.213], [-0.093, -0.041, -0.046], [-0.001, -0.274, -0.03], [-0.252, 0.292, -0.331], [0.488, -1.264, 0.601], [1.32, -2.633, 1.654], [-1.845, 4.54, -2.25], [-0.048, 0.002, 0.033], [0.039, 0.014, 0.002], [0.012, 0.01, 0.02], [0.022, 0.057, 0.023], [0.203, -0.784, 0.229]],
 "positions": [[-0.14, 2.002, 1.861], [0.41, 1.724, 0.647], [1.741, 1.983, 0.51], [-0.395, 1.256, -0.464], [-0.604, 0.053, -0.808], [-0.074, -1.136, -0.141], [-0.36, -2.344, -0.622], [0.242, -3.789, 0.116], [-1.081, 1.836, 1.879], [2.056, 1.795, -0.374], [-1.232, -0.142, -1.68], [0.549, -1.03, 0.737], [-0.973, -2.539, -1.49]]}

# NC/C=C\[C@@H](N)C=O

Energy above the relaxed shape: 1.758 eV

{"atoms": ["N", "C", "C", "C", "C", "N", "C", "O", "H", "H", "H", "H", "H", "H", "H", "H", "H", "H"],
 "forces": [[0.693, 1.387, -0.388], [1.401, -0.561, 2.975], [0.981, 1.17, 1.028], [0.0, 0.835, 4.325], [1.3, -2.563, -3.628], [0.022, 4.331, 2.987], [-8.73, -9.595, 6.721], [5.916, 9.63, -6.986], [-0.222, 0.275, -0.064], [-0.9, 0.304, -1.04], [0.296, -1.115, -0.855], [-1.327, -0.41, -0.513], [-0.173, -0.773, -1.827], [-0.521, -0.291, -0.474], [-1.565, -0.27, 0.911], [0.192, -0.792, 1.17], [0.945, -1.996, -3.895], [1.693, 0.437, -0.446]],
 "positions": [[1.638, 1.92, -0.018], [1.617, 0.746, 0.74], [0.302, 0.365, 1.394], [-0.66, -0.298, 0.744], [-0.603, -0.877, -0.532], [-1.396, -2.198, -0.572], [-1.262, 0.13, -1.434], [-0.787, 0.93, -1.999], [1.391, 2.721, 0.532], [1.049, 1.827, -0.799], [1.966, -0.044, 0.139], [2.462, 0.876, 1.501], [0.164, 0.774, 2.461], [-1.534, -0.427, 1.368], [0.478, -0.933, -0.959], [-0.986, -2.718, 0.16], [-1.168, -2.675, -1.342], [-2.46, -0.041, -1.332]]}

# C=C[C@@H](OC/C=C\[S@](C)=O)C(F)F

Energy above the relaxed shape: 7.845 eV

{"atoms": ["C", "C", "C", "O", "C", "C", "C", "S", "C", "O", "C", "F", "F", "H", "H", "H", "H", "H", "H", "H", "H", "H", "H", "H", "H"],
 "forces": [[2.353, 8.859, -10.584], [-1.418, -10.409, 7.321], [3.798, -0.559, -0.548], [-3.559, -1.431, -1.182], [2.684, -1.309, 4.377], [6.553, 6.84, -2.835], [-7.436, -1.513, -4.247], [2.326, 1.689, 1.821], [13.257, -1.261, -5.493], [-1.678, -0.706, -1.407], [1.634, 10.759, 6.546], [-2.771, -1.895, -0.423], [-5.111, -0.804, -7.153], [-2.247, -0.764, 3.225], [-0.783, 0.299, -0.125], [1.615, 0.82, -0.021], [-1.7, 0.114, -0.234], [-0.472, 0.845, -0.819], [0.091, 0.389, -0.808], [-2.259, -3.564, 2.906], [1.319, -0.467, 1.972], [-1.4, -2.663, 0.564], [0.743, -0.536, 2.024], [-11.777, 3.432, 3.163], [6.237, -6.166, 1.963]],
 "positions": [[-2.545, 0.884, -1.932], [-2.413, 0.049, -1.083], [-1.552, -1.187, -1.194], [-0.571, -1.292, -0.057], [0.237, -0.197, -0.028], [1.002, -0.583, 1.353], [2.297, 0.032, 1.775], [3.043, 1.314, 0.846], [2.894, 2.56, 2.184], [2.402, 2.022, -0.253], [-2.262, -2.696, -1.429], [-3.025, -2.646, -0.325], [-2.554, -2.681, -2.604], [-1.743, 1.057, -2.954], [-3.205, 1.713, -1.855], [-3.333, -0.166, -0.437], [-0.729, -1.078, -1.974], [1.062, -0.269, -0.731], [-0.279, 0.733, 0.179], [0.624, -1.216, 1.992], [2.722, -0.276, 2.654], [3.508, 3.561, 1.808], [3.509, 2.16, 2.915], [2.094, 2.864, 2.41], [-1.526, -3.251, -1.333]]}

# O=[N+]([O-])CSSCCCl

Energy above the relaxed shape: 1.001 eV

{"atoms": ["O", "N", "O", "C", "S", "S", "C", "C", "Cl", "H", "H", "H", "H", "H", "H"],
 "forces": [[-0.194, -0.092, 0.937], [0.64, 0.753, -3.649], [-0.474, -0.593, 1.471], [0.009, -2.061, 2.747], [0.706, 0.591, 0.049], [0.994, -0.521, -1.32], [-5.184, 1.384, -4.075], [4.754, -1.654, 1.344], [-1.418, 0.945, 1.378], [-0.353, 0.284, -0.543], [-0.173, 1.183, -0.599], [2.083, -0.203, 1.263], [0.484, -1.205, 3.176], [-1.263, 0.531, -0.431], [-0.61, 0.659, -1.75]],
 "positions": [[-2.255, 0.05, -1.555], [-1.562, -0.897, -1.197], [-1.778, -1.73, -0.372], [-0.31, -1.102, -2.097], [0.961, -0.01, -1.526], [1.546, -0.735, 0.302], [0.596, 0.14, 1.485], [0.716, 1.639, 1.471], [-0.21, 2.377, 2.668], [-0.537, -0.916, -3.121], [-0.04, -2.174, -1.864], [-0.538, -0.038, 1.176], [0.856, -0.317, 2.345], [1.819, 1.76, 1.751], [0.597, 2.069, 0.537]]}